Calculated electron affinities of radicals (isolated molecules, 298.15 K, from a machine-learned potential, ±2 kJ/mol)

{"radical": "CN(C)c1cccc(C[NH])c1C(C)(C)C", "anion": "CN(C)c1cccc(C[NH-])c1C(C)(C)C", "electron_affinity_kj_per_mol": 111}
{"radical": "CC1CC[C](C(N)=O)C1", "anion": "CC1CC[C-](C(N)=O)C1", "electron_affinity_kj_per_mol": 119}
{"radical": "CCC1CCCC(OC)[N]1", "anion": "CCC1CCCC(OC)[N-]1", "electron_affinity_kj_per_mol": 120}
{"radical": "COP(=O)(OC)OCC[NH]", "anion": "COP(=O)(OC)OCC[NH-]", "electron_affinity_kj_per_mol": 128}
{"radical": "C[CH]C(=O)Nc1cccc(N)c1", "anion": "C[CH-]C(=O)Nc1cccc(N)c1", "electron_affinity_kj_per_mol": 160}
{"radical": "CCC(=O)Nc1cccc([NH])c1", "anion": "CCC(=O)Nc1cccc([NH-])c1", "electron_affinity_kj_per_mol": 186}
{"radical": "N#C[C]1CCN(O)C(=O)C1", "anion": "N#C[C-]1CCN(O)C(=O)C1", "electron_affinity_kj_per_mol": 187}
{"radical": "N#CC1CCN([O])C(=O)C1", "anion": "N#CC1CCN([O-])C(=O)C1", "electron_affinity_kj_per_mol": 192}
{"radical": "O=C1[CH]C(CO)CN1Br", "anion": "O=C1[CH-]C(CO)CN1Br", "electron_affinity_kj_per_mol": 211}
{"radical": "[NH]c1cc(C(N)=O)ccn1", "anion": "[NH-]c1cc(C(N)=O)ccn1", "electron_affinity_kj_per_mol": 224}
{"radical": "N#CC1[CH]C(=O)N(O)CC1", "anion": "N#CC1[CH-]C(=O)N(O)CC1", "electron_affinity_kj_per_mol": 237}
{"radical": "[O]Cc1ccncc1-c1ccccc1", "anion": "[O-]Cc1ccncc1-c1ccccc1", "electron_affinity_kj_per_mol": 237}
{"radical": "[O]CC1CC(=O)N(Br)C1", "anion": "O=C1CC(C[O-])CN1Br", "electron_affinity_kj_per_mol": 239}
{"radical": "NC(=O)c1ccc2ccc(C[O])cc2n1", "anion": "NC(=O)c1ccc2ccc(C[O-])cc2n1", "electron_affinity_kj_per_mol": 243}
{"radical": "CCC(=O)[N]c1cccc(N)c1", "anion": "CCC(=O)[N-]c1cccc(N)c1", "electron_affinity_kj_per_mol": 250}
{"radical": "CC1CCC(C([NH])=O)C1", "anion": "CC1CCC(C([NH-])=O)C1", "electron_affinity_kj_per_mol": 275}
{"radical": "[NH]C(=O)c1ccc2ccc(CO)cc2n1", "anion": "[NH-]C(=O)c1ccc2ccc(CO)cc2n1", "electron_affinity_kj_per_mol": 301}
{"radical": "[NH]C(=O)c1ccnc(N)c1", "anion": "[NH-]C(=O)c1ccnc(N)c1", "electron_affinity_kj_per_mol": 314}